# Conformers (computed, isolated molecules, atoms numbered as in the SMILES, hydrogens last, machine-learned potential, ±0.1 kcal/mol)

## COC(=O)CNS(=O)(=O)Cc1ccccc1

conformer	shape	energy above the lowest (kcal/mol)
1	C1-O2-C3-O4 -1°; O2-C3-C5-N6 -174°; C3-C5-N6-S7 127°; C5-N6-S7-O8 169°; N6-S7-C10-C11 57°	0.00
2	C1-O2-C3-O4 -1°; O2-C3-C5-N6 -163°; C3-C5-N6-S7 85°; C5-N6-S7-O8 -15°; N6-S7-C10-C11 -56°	0.86
3	C1-O2-C3-O4 -1°; O2-C3-C5-N6 -175°; C3-C5-N6-S7 79°; C5-N6-S7-O8 137°; N6-S7-C10-C11 -59°	1.11
4	C1-O2-C3-O4 0°; O2-C3-C5-N6 -172°; C3-C5-N6-S7 -158°; C5-N6-S7-O8 -45°; N6-S7-C10-C11 50°	1.76

## COC(=O)CS(=O)(=O)NCC(F)(F)F

conformer	shape	energy above the lowest (kcal/mol)
1	C1-O2-C3-O4 -1°; O2-C3-C5-S6 158°; C3-C5-S6-O7 168°; C5-S6-N9-C10 86°; S6-N9-C10-C11 -101°; hydrogen bond N9-H···O4 2.26 Å	0.00
2	C1-O2-C3-O4 2°; O2-C3-C5-S6 112°; C3-C5-S6-O7 -48°; C5-S6-N9-C10 -88°; S6-N9-C10-C11 -127°	1.56
3	C1-O2-C3-O4 0°; O2-C3-C5-S6 -143°; C3-C5-S6-O7 -68°; C5-S6-N9-C10 -104°; S6-N9-C10-C11 150°	2.05
4	C1-O2-C3-O4 0°; O2-C3-C5-S6 -134°; C3-C5-S6-O7 43°; C5-S6-N9-C10 102°; S6-N9-C10-C11 -160°	2.05